Bonds broken and formed, computed (isolated molecules, 298.15 K, bond dissociation enthalpies in kJ/mol, from a machine-learned potential, ±2 kJ/mol):

NCC1CCC(Cl)C1 + ClCl → ClCC1CCC(Cl)C1 + NCl: ΔH -14.2 kJ/mol
  broken: C-N in NCC1CCC(Cl)C1 360.5, Cl-Cl in ClCl 242.0
  formed: C-Cl in ClCC1CCC(Cl)C1 360.3, N-Cl in NCl 256.4

CN=C(C)CN + Br → NCBr + CC=NC: ΔH 9.9 kJ/mol
  broken: C-C in CN=C(C)CN 335.2, Br-H in Br 364.7
  formed: C-Br in NCBr 285.1, C-H in CC=NC 404.9